Calculated reaction enthalpies from bond strengths (isolated molecules, 298.15 K, bond dissociation enthalpies in kJ/mol, machine-learned potential, ±1.7 kJ/mol)

CC[SiH2]C + hydrogen sulfide, S -> CCS + C[SiH3]; broken C-Si in CC[SiH2]C 361.4, S-H in hydrogen sulfide, S 380.5; formed C-S in CCS 310.7, Si-H in C[SiH3] 387.9; ΔH 741.9 - 698.6 = 43.3 kJ/mol